Reaction enthalpies from bond strengths (computed, gas phase, 298.15 K, bond dissociation enthalpies in kJ/mol, ±2 kJ/mol)

CCc1nc(OC(C)=O)c[nH]1 + O (water) -> CC(=O)Oc1c[nH]c(O)n1 + CC (ethane); broken C-C in CCc1nc(OC(C)=O)c[nH]1 458.2, O-H in O (water) 496.4; formed C-O in CC(=O)Oc1c[nH]c(O)n1 500.9, C-H in CC (ethane) 422.8; ΔH 954.6 - 923.7 = 30.9 kJ/mol